# Calculated geometry (gas phase, Å, at the energy minimum)

## O=[N+]([O-])CO[C@]1(F)SC[C@H]2CO[C@](S)(Br)O[C@H]21, C7H9BrFNO5S2

26
C7H9BrFNO5S2
H 1.6360 -0.2084 0.1807
O 0.0694 2.0734 2.0732
N 1.2800 -1.7814 -2.8346
C -0.9032 -0.8247 -0.6363
C 0.8344 0.4940 0.4055
O 2.0764 -1.1769 -2.1439
C -1.0626 1.3364 2.2709
S -0.7389 0.5383 -1.8199
H 1.4434 1.4848 -1.4331
C 0.5484 1.3632 -0.8290
F -2.1982 -1.2407 -0.6180
H 1.9609 2.0644 1.3947
H 0.1685 -3.4270 -2.2155
O -1.4447 0.5593 1.2047
C 1.2011 1.3216 1.6216
H -0.2630 -1.1269 1.3982
H 1.5475 0.6851 2.4375
O 1.3897 -2.0234 -4.0222
Br -0.7763 0.0954 3.8627
C 0.0252 -2.3515 -2.1920
S -2.3514 2.5218 2.6510
H -0.7898 -2.0501 -2.8429
H -3.2879 1.5800 2.8031
H 0.1618 2.3376 -0.5384
O -0.1013 -1.9452 -0.8841
C -0.4257 -0.2989 0.7062

Rotational constants (GHz): 0.670, 0.175, 0.171

## O=[N+]([O-])CO[C@]1(F)SC[C@H]2CO[C@@](S)(Br)O[C@H]21, C7H9BrFNO5S2

26
C7H9BrFNO5S2
N -0.6449 -3.3622 -1.5921
O 1.2272 1.3980 0.6381
H 0.7927 -2.6341 -2.8989
O -0.4972 2.8721 0.9956
C 0.8573 2.7161 0.8441
F 2.2238 -0.7559 -0.4213
H -0.5734 1.3595 2.4074
C 0.8670 -0.7079 -0.3593
H 0.3101 1.1916 -1.2031
Br 1.8140 3.1927 2.5124
S 0.3150 -1.6162 1.1060
H 1.3709 -2.9600 -1.2363
H -2.1234 1.9634 1.7749
H -1.8248 0.8353 -0.3213
S 1.2981 3.8413 -0.5048
O -0.4464 -4.5621 -1.6549
C 0.3268 0.7108 -0.2237
C -1.0648 0.6189 0.4277
C -1.2970 -0.7912 1.0039
H 2.6130 3.6384 -0.3702
O 0.3569 -1.1787 -1.5717
H -1.7107 -0.7534 2.0106
O -1.7132 -2.8155 -1.4050
C 0.5873 -2.5136 -1.8399
H -1.9569 -1.3734 0.3695
C -1.1075 1.6861 1.5123

Rotational constants (GHz): 0.745, 0.159, 0.156

## O=[N+]([O-])CO[C@]1(F)SC[C@H]2CO[C@@](S)(Br)O[C@@H]21, C7H9BrFNO5S2

26
C7H9BrFNO5S2
S -0.7782 -2.9344 -0.1193
H -0.3999 0.2053 2.7419
S 0.2003 3.4601 0.2232
H -1.2290 -2.0066 -2.3123
C 0.4871 -0.4034 2.6065
C -0.3707 1.9603 -0.5671
H 0.4189 -2.6599 -2.1913
Br -2.2073 2.4302 -1.2660
O 1.7108 1.5175 2.9290
O 0.4452 1.6325 -1.6108
O 2.2313 0.3329 1.1871
C -0.7798 -1.4110 0.8709
H 1.3844 2.9236 0.5617
H -1.8489 -0.2756 -0.5606
C -0.3432 -2.0769 -1.6822
C -0.8268 -0.3011 -0.1667
C 0.1505 0.3965 -2.2821
H 0.8368 -0.8081 3.5514
O 0.3434 -1.4371 1.6949
C 0.1462 -0.7062 -1.2495
N 1.5764 0.5621 2.1839
H 1.1374 -0.7828 -0.7995
H -0.8178 0.4844 -2.7823
H 0.9357 0.2870 -3.0234
O -0.5154 0.9639 0.3876
F -1.8876 -1.3534 1.6749

Rotational constants (GHz): 0.413, 0.283, 0.214

## O=C(Nc1ccccc1)[C@]1([N+](=O)[O-])CCN[C@@H](Cl)S1, C11H12ClN3O3S

31
C11H12ClN3O3S
H 4.6435 -1.3193 2.3516
C -0.7591 0.8177 -0.8358
Cl -4.2647 0.7766 -1.3828
C 2.7479 -0.9799 1.4308
H -2.2976 2.1056 -2.8427
H -0.0941 2.8065 -0.8415
H 1.8389 -4.5378 2.6632
O 1.5562 1.0707 -0.2382
O -1.0356 -0.0629 -3.0164
N 0.4833 -0.8304 0.4608
H 0.1447 1.9822 -2.3758
H 4.0819 -3.5931 3.1484
H -3.5437 3.5917 -1.2981
H -1.6048 3.7024 -2.5513
C 2.0983 -3.5455 2.3235
C -1.8439 2.7495 -2.0846
H -3.9341 2.1761 0.4837
H 0.1906 -3.2136 1.3989
C 3.3560 -3.0157 2.5948
H -0.3853 -1.3298 0.3272
C 3.6690 -1.7391 2.1465
S -1.9529 0.9409 0.5078
C 1.1692 -2.8025 1.6122
O -1.5773 -1.3485 -1.3640
N -1.1759 -0.2952 -1.8317
C -3.2500 1.8887 -0.3083
H 2.9961 0.0076 1.0814
N -2.7681 3.0235 -0.9870
C -0.5576 2.1349 -1.5605
C 0.5780 0.3585 -0.1768
C 1.4909 -1.5199 1.1645

Rotational constants (GHz): 0.753, 0.174, 0.165

## Nc1ccc(-c2ccc([C@H]3CO3)[nH]2)cc1, C12H12N2O

27
C12H12N2O
O 4.0172 -0.2806 -1.2535
H -4.8474 -2.2926 -1.2414
C 1.9691 2.2463 0.6710
H 5.5537 -0.5678 0.1890
H -0.3938 -1.0399 -1.6460
C 0.2898 0.7863 0.2596
H 2.5217 3.1137 0.9892
C 0.5750 2.0184 0.8137
H -1.9074 1.0208 1.7882
C -2.0422 0.3252 0.9711
C -0.9784 0.0820 0.0973
H -4.0628 -0.1230 1.5183
C -3.2580 -0.3218 0.8222
N -4.6543 -1.9508 -0.3147
C 3.8802 0.7913 -0.3096
H -0.1474 2.6942 1.2377
C 4.4793 -0.4877 0.0864
C -3.4512 -1.2478 -0.2056
C 2.4984 1.1432 0.0434
H 4.5465 1.6282 -0.4790
C -2.3929 -1.5036 -1.0772
H -5.4496 -1.4634 0.0631
H -2.5220 -2.2174 -1.8806
H 3.8863 -1.1787 0.6720
H 1.5954 -0.5991 -0.6885
C -1.1812 -0.8436 -0.9294
N 1.4759 0.2685 -0.1968

Rotational constants (GHz): 1.661, 0.275, 0.244